Computed bond dissociation enthalpy by substituent (gas phase, 298.15 K, ±1.9 kJ/mol):

| substituent | molecule | product | bond dissociation enthalpy (kJ/mol) |
| --- | --- | --- | --- |
| methoxycarbonyl | COC(=O)N1CCOC(O)C1 | COC(=O)N1CCO[C](O)C1 + [H] | 397 |
| carboxy | O=C(O)N1CCOC(O)C1 | O=C(O)N1CCO[C](O)C1 + [H] | 397 |
| ethynyl | C#CN1CCOC(O)C1 | C#CN1CCO[C](O)C1 + [H] | 399 |
| chloro | OC1CN(Cl)CCO1 | O[C]1CN(Cl)CCO1 + [H] | 399 |
| methylsulfonyl | CS(=O)(=O)N1CCOC(O)C1 | CS(=O)(=O)N1CCO[C](O)C1 + [H] | 400 |